## Computed reaction enthalpies from bond strengths (isolated molecules, 298.15 K, bond dissociation enthalpies in kcal/mol, machine-learned potential, ±0.5 kcal/mol)

CC(=O)Nc1ncsn1 + Br (hydrogen bromide) -> CC(=O)Br + Nc1ncsn1: ΔH 7.1 kcal/mol
  broken: C-N in CC(=O)Nc1ncsn1 87.7, Br-H in Br (hydrogen bromide) 87.2
  formed: C-Br in CC(=O)Br 69.3, N-H in Nc1ncsn1 98.5